Distorted molecules, calculated forces (eV/Å, ±0.009) and positions (Å). Atoms in the order of the SMILES, hydrogens last

CC(=O)/C=C\c1cccc(OC(C)=O)c1

Energy above the relaxed shape: 11.592 eV

atom Fx Fy Fz x y z
C1 -3.456 -16.151 -3.300 1.086 2.397 0.072
C2 2.477 -11.533 15.204 1.474 2.104 -1.533
O3 -3.853 13.248 -12.586 1.193 2.954 -2.108
C4 3.569 3.407 -6.304 2.230 0.866 -1.747
C5 4.783 -3.885 1.491 2.199 -0.402 -1.481
C6 -4.459 0.358 0.904 1.434 -0.986 -0.410
C7 -10.614 1.347 -1.237 1.918 -1.845 0.629
C8 -6.873 8.447 -11.496 1.027 -2.289 1.629
C9 12.265 4.668 -10.685 -0.515 -1.926 1.662
C10 -2.963 1.117 1.855 -0.813 -1.260 0.462
O11 1.712 -1.879 -0.665 -2.208 -1.021 0.250
C12 -5.967 0.854 2.241 -2.608 0.208 0.313
C13 1.143 1.794 11.858 -4.201 0.176 0.075
O14 1.780 0.395 -0.617 -2.152 1.152 0.886
C15 7.267 -6.029 4.541 -0.043 -0.559 -0.420
H16 2.420 11.666 2.569 1.306 3.238 0.245
H17 -0.083 1.190 -0.066 1.593 1.597 0.680
H18 1.636 1.869 0.198 0.000 1.960 0.112
H19 -2.397 -1.343 2.618 3.117 1.244 -2.653
H20 -3.489 2.044 0.404 3.287 -1.085 -1.747
H21 9.496 -0.754 1.385 2.815 -1.827 0.811
H22 3.851 -7.152 11.568 1.185 -2.723 2.367
H23 -6.776 -5.370 7.366 -0.991 -2.393 2.258
H24 1.553 -0.626 -2.100 -4.723 1.043 0.678
H25 -2.768 -0.797 -9.276 -4.437 0.065 -0.801
H26 2.018 0.068 -1.365 -4.821 -0.564 0.737
H27 -2.277 3.045 -4.502 -0.285 -0.055 -1.202

CN(CC(=O)O)N=O

Energy above the relaxed shape: 1.119 eV

atom Fx Fy Fz x y z
C1 4.416 -2.634 2.002 0.206 0.818 1.729
N2 -0.614 0.965 2.849 0.340 -0.324 0.811
C3 5.228 -2.377 -1.196 0.545 -0.110 -0.525
C4 -5.856 1.162 -3.466 -0.575 0.113 -1.309
O5 0.778 -0.217 0.643 -1.703 0.342 -0.914
O6 2.673 -0.513 1.021 -0.392 0.101 -2.661
N7 0.547 4.275 3.526 -0.151 -1.551 1.262
O8 -0.303 -3.873 -3.694 -0.189 -2.374 0.467
H9 -2.442 2.316 -1.141 -0.531 1.440 1.450
H10 0.191 0.401 -0.729 -0.042 0.373 2.722
H11 -2.262 -1.020 -0.398 1.256 1.363 1.849
H12 -0.916 0.946 0.201 1.088 -1.043 -0.919
H13 -0.090 0.296 0.552 1.304 0.634 -0.784
H14 -1.349 0.271 -0.172 -1.210 0.233 -3.101

N#CCCSSCCCO

Energy above the relaxed shape: 5.459 eV

atom Fx Fy Fz x y z
N1 0.312 0.185 0.173 1.704 -0.346 -1.043
C2 3.467 0.711 3.193 0.852 -0.491 -1.808
C3 -9.886 4.888 2.298 -0.106 -0.797 -2.681
C4 7.154 4.781 6.136 -1.472 -1.500 -1.997
S5 -1.522 0.026 -0.221 -2.508 -0.302 -1.128
S6 0.053 1.508 -1.854 -1.447 1.227 -0.417
C7 -4.563 -8.824 -0.791 -0.714 0.696 1.067
C8 2.844 7.951 -5.169 0.322 1.391 1.601
C9 9.755 -0.283 -4.047 1.145 0.786 2.550
O10 -0.090 3.097 -1.944 1.774 -0.546 1.989
H11 1.632 -1.002 0.191 -0.676 0.118 -3.096
H12 2.527 -5.334 -6.448 0.104 -1.404 -3.348
H13 -3.703 -3.843 -4.361 -1.992 -2.078 -2.542
H14 -0.315 -0.508 -0.750 -1.032 -2.032 -1.132
H15 -1.064 2.784 0.885 -0.284 -0.448 0.782
H16 1.253 0.344 -0.200 -1.612 0.460 1.728
H17 -1.070 -0.930 3.159 0.968 1.726 0.487
H18 0.733 -1.082 0.579 -0.051 2.445 1.825
H19 -2.984 -1.681 -0.279 2.161 1.481 2.774
H20 -2.917 -1.925 5.913 0.646 0.629 3.347
H21 -1.615 -0.863 3.535 2.168 -0.275 1.013

NC[C@H](Cl)CCC1CC1

Energy above the relaxed shape: 5.020 eV

atom Fx Fy Fz x y z
N1 -6.805 7.012 -0.912 -2.978 0.885 -2.535
C2 1.380 -2.091 11.431 -2.253 0.059 -1.883
C3 0.760 -3.008 -1.245 -0.897 0.582 -1.295
Cl4 -0.154 0.329 0.677 0.165 0.668 -2.818
C5 -4.940 -4.434 -4.888 -0.159 -0.200 -0.170
C6 2.348 3.108 -1.476 1.122 0.196 0.229
C7 4.309 -3.782 2.814 1.616 -0.782 1.142
C8 -3.841 -0.742 3.160 1.279 -0.673 2.589
C9 0.470 -7.780 -1.079 2.601 -0.232 2.302
H10 0.763 -3.666 -0.545 -3.212 1.915 -2.113
H11 2.521 1.687 -5.507 -2.480 1.150 -3.258
H12 2.466 -1.033 -2.275 -3.045 0.090 -0.733
H13 0.342 -1.344 -0.822 -2.276 -0.952 -2.153
H14 -0.463 2.901 0.204 -1.019 1.514 -0.893
H15 0.554 0.464 0.584 -0.960 -0.397 0.553
H16 -0.234 1.253 0.731 -0.042 -1.255 -0.650
H17 1.056 -0.219 -0.063 0.942 1.175 0.725
H18 -1.309 0.015 1.815 1.825 0.319 -0.706
H19 -1.352 3.416 0.576 1.984 -1.924 0.798
H20 0.265 2.267 -1.936 1.135 -1.630 3.301
H21 0.969 -1.640 -0.530 0.546 0.177 2.875
H22 1.611 6.912 -0.275 2.906 0.662 2.276
H23 -0.715 0.374 -0.439 3.425 -0.909 2.614

CCCOC(=O)COC

Energy above the relaxed shape: 0.691 eV

atom Fx Fy Fz x y z
C1 0.589 2.339 -5.173 2.461 -0.567 -2.091
C2 -1.146 2.156 -0.863 1.919 0.802 -1.808
C3 0.078 1.051 -0.290 0.434 0.804 -1.398
O4 0.389 -0.716 0.581 0.345 0.028 -0.206
C5 -1.750 0.486 0.486 -0.866 -0.123 0.316
O6 0.834 -0.722 0.546 -1.858 0.399 -0.164
C7 -0.632 0.807 -2.033 -0.867 -0.977 1.652
O8 1.286 -0.569 -0.486 -2.138 -1.194 2.184
C9 -3.022 0.518 0.281 -2.604 -0.068 2.831
H10 -1.219 -0.753 0.741 3.504 -0.404 -2.522
H11 0.206 -2.298 3.224 2.416 -1.200 -1.324
H12 0.759 0.323 0.642 1.827 -1.017 -2.910
H13 0.023 -1.417 1.419 1.972 1.510 -2.737
H14 -0.047 -0.130 0.077 2.499 1.323 -1.043
H15 0.635 -0.863 -0.230 0.009 1.823 -1.184
H16 0.172 -0.098 0.194 -0.203 0.372 -2.179
H17 0.606 0.810 1.040 -0.192 -0.504 2.312
H18 0.247 -1.285 -0.320 -0.409 -1.896 1.410
H19 1.238 0.549 -0.464 -3.605 -0.378 3.275
H20 0.050 -0.114 0.141 -2.795 0.746 2.119
H21 0.700 -0.073 0.488 -1.989 0.308 3.625

CP(C)[C@H]1C[C@@H]1Cc1ccccc1

Energy above the relaxed shape: 1.839 eV

atom Fx Fy Fz x y z
C1 -0.444 -0.002 0.389 0.375 -1.824 1.341
P2 0.773 -0.134 0.411 -1.146 -2.282 0.361
C3 0.990 -0.389 -0.197 -0.564 -3.822 -0.460
C4 -4.898 2.394 0.425 -0.900 -1.163 -0.989
C5 4.255 1.196 1.217 -2.228 -0.694 -1.795
C6 -0.517 -2.878 1.267 -1.605 0.269 -0.820
C7 0.172 4.345 -1.818 -0.820 1.421 -1.195
C8 -2.756 -0.248 -1.374 0.266 1.838 -0.175
C9 -0.677 0.180 2.163 -0.018 2.566 0.937
C10 -5.416 2.167 -0.340 0.983 2.747 1.954
C11 2.298 -2.142 -3.565 2.212 2.356 1.755
C12 -2.130 0.553 1.859 2.580 1.697 0.506
C13 3.912 1.429 4.054 1.518 1.426 -0.413
H14 -0.260 -0.508 0.166 0.262 -0.802 1.741
H15 0.088 -0.335 -0.518 1.315 -1.779 0.806
H16 0.075 0.459 0.008 0.464 -2.573 2.141
H17 -0.561 -0.078 0.698 0.396 -3.653 -1.015
H18 -0.412 0.652 -1.045 -0.401 -4.635 0.306
H19 0.012 -0.315 0.676 -1.276 -4.069 -1.265
H20 2.206 0.004 -1.412 -0.005 -1.086 -1.473
H21 -0.146 -0.070 -1.126 -2.049 -0.436 -2.799
H22 -2.174 -1.172 0.462 -3.096 -1.137 -1.499
H23 0.514 -0.370 -0.655 -2.172 0.427 0.125
H24 -0.766 -0.139 1.697 -0.339 1.352 -2.250
H25 1.480 -1.883 0.007 -1.563 2.365 -1.275
H26 0.893 -0.035 -0.100 -1.070 2.869 1.124
H27 0.390 -0.651 -0.473 0.675 3.350 2.831
H28 2.204 0.191 1.544 2.867 2.581 2.504
H29 0.078 -0.075 -0.695 3.594 1.340 0.464
H30 0.820 -2.146 -3.726 1.793 0.982 -1.251

O=C(O)CSC(=O)CF

Energy above the relaxed shape: 0.485 eV

atom Fx Fy Fz x y z
O1 -1.090 2.269 -0.123 -1.726 0.282 1.393
C2 -0.173 -3.302 0.148 -1.035 -0.656 1.477
O3 -0.319 0.635 0.025 -1.535 -1.908 1.767
C4 1.788 1.048 0.452 0.420 -0.800 1.298
S5 -0.367 -1.017 -0.062 1.147 0.719 0.544
C6 -2.900 -4.619 -0.685 0.466 0.446 -1.041
O7 2.793 3.832 1.336 -0.276 -0.575 -1.348
C8 0.286 2.133 -0.522 0.758 1.425 -2.091
F9 -0.582 -0.662 -0.457 1.653 2.404 -1.581
H10 0.465 -0.128 -0.014 -2.497 -1.780 1.861
H11 -0.165 0.246 -0.317 0.691 -1.717 0.782
H12 -0.293 0.128 -0.303 0.903 -0.868 2.290
H13 0.809 -0.603 0.158 -0.183 1.967 -2.371
H14 -0.254 0.041 0.365 1.228 0.969 -2.972

CS(=O)(=O)[C@H]1C(=O)NC(=O)[C@H]1C#N

Energy above the relaxed shape: 1.025 eV

atom Fx Fy Fz x y z
C1 1.117 3.610 -1.655 -1.860 1.831 0.503
S2 -0.638 -2.627 -1.337 -0.889 1.009 -0.666
O3 1.688 1.799 0.531 -1.675 -0.192 -1.025
O4 -0.335 -0.159 0.808 -0.377 1.871 -1.696
C5 -2.569 -2.630 -2.080 0.602 0.413 0.289
C6 -0.455 -2.797 0.568 0.105 -0.428 1.424
O7 -0.210 1.064 0.551 -0.479 -0.080 2.407
N8 1.884 1.319 -3.620 0.333 -1.808 1.186
C9 0.372 -1.546 -0.198 0.995 -1.994 -0.099
O10 -1.125 2.841 2.024 1.295 -3.040 -0.687
C11 -2.579 -1.894 2.371 1.431 -0.530 -0.601
C12 0.004 0.526 -1.116 1.406 -0.502 -2.001
N13 0.036 -0.065 -0.863 1.428 -0.484 -3.148
H14 -1.047 -1.857 1.852 -2.110 1.197 1.257
H15 0.632 -0.373 0.736 -2.702 2.257 -0.098
H16 -0.797 -0.400 -0.458 -1.210 2.635 0.938
H17 1.769 2.963 1.041 1.103 1.206 0.646
H18 -0.282 0.019 0.391 -0.003 -2.593 1.707
H19 2.535 0.208 0.454 2.383 -0.467 -0.218